**Reaction enthalpies from bond strengths, calculated (isolated molecules, 298.15 K, bond dissociation enthalpies in kJ/mol, machine-learned potential, ±2 kJ/mol)**

CC(=O)Nc1nc(O)co1 + ClCl (chlorine) → Cl (hydrogen chloride) + O=C(CCl)Nc1nc(O)co1
Broken: H-C in CC(=O)Nc1nc(O)co1 410.4, Cl-Cl in ClCl (chlorine) 242.0
Formed: H-Cl in Cl (hydrogen chloride) 431.1, C-Cl in O=C(CCl)Nc1nc(O)co1 319.0
ΔH = 652.4 - 750.1 = -97.7 kJ/mol